# Bond lengths and angles (computed, gas phase, atoms numbered as in the SMILES, hydrogens last)

## CC(=O)C1CCN(C(C)(C)C)CC1

| bond | length (Å) |
| --- | --- |
| C1-C2 | 1.510 |
| C2=O3 | 1.212 |
| C2-C4 | 1.516 |
| C4-C5 | 1.530 |
| C5-C6 | 1.522 |
| C6-N7 | 1.457 |
| N7-C8 | 1.484 |
| C8-C9 | 1.532 |
| C8-C10 | 1.529 |
| C8-C11 | 1.529 |
| N7-C12 | 1.460 |
| C12-C13 | 1.521 |
| C13-C4 | 1.518 |

| angle | value (degrees) |
| --- | --- |
| C1-C2-O3 | 121.1 |
| C1-C2-C4 | 117.0 |
| O3-C2-C4 | 121.9 |
| C2-C4-C5 | 111.6 |
| C2-C4-C13 | 112.5 |
| C5-C4-C13 | 109.5 |
| C4-C5-C6 | 110.5 |
| C5-C6-N7 | 110.9 |
| C6-N7-C8 | 114.4 |
| C6-N7-C12 | 108.9 |
| C8-N7-C12 | 114.5 |
| N7-C8-C9 | 113.3 |
| N7-C8-C10 | 108.8 |
| N7-C8-C11 | 108.9 |

## CC(=O)C1CCN(C2CC2)CC1

| bond | length (Å) |
| --- | --- |
| C1-C2 | 1.510 |
| C2=O3 | 1.212 |
| C2-C4 | 1.517 |
| C4-C5 | 1.532 |
| C5-C6 | 1.520 |
| C6-N7 | 1.455 |
| N7-C8 | 1.432 |
| C8-C9 | 1.496 |
| C9-C10 | 1.508 |
| N7-C11 | 1.458 |
| C11-C12 | 1.519 |
| C12-C4 | 1.520 |
| C10-C8 | 1.497 |

| angle | value (degrees) |
| --- | --- |
| C1-C2-O3 | 121.1 |
| C1-C2-C4 | 117.1 |
| O3-C2-C4 | 121.8 |
| C2-C4-C5 | 111.5 |
| C2-C4-C12 | 112.3 |
| C5-C4-C12 | 109.9 |
| C4-C5-C6 | 110.4 |
| C5-C6-N7 | 110.9 |
| C6-N7-C8 | 110.9 |
| C6-N7-C11 | 110.8 |
| C8-N7-C11 | 111.1 |
| N7-C8-C9 | 117.5 |
| N7-C8-C10 | 117.5 |
| C9-C8-C10 | 60.5 |

## CC(=O)C1CCN(Cc2ccccc2)CC1

| bond | length (Å) |
| --- | --- |
| C1-C2 | 1.510 |
| C2=O3 | 1.212 |
| C2-C4 | 1.516 |
| C4-C5 | 1.520 |
| C5-C6 | 1.519 |
| C6-N7 | 1.456 |
| N7-C8 | 1.456 |
| C8-C9 | 1.506 |
| C9:C10 | 1.396 |
| C10:C11 | 1.388 |
| C11:C12 | 1.393 |
| C12:C13 | 1.389 |
| C13:C14 | 1.393 |
| N7-C15 | 1.455 |
| C15-C16 | 1.519 |
| C16-C4 | 1.532 |
| C14:C9 | 1.391 |

| angle | value (degrees) |
| --- | --- |
| C1-C2-O3 | 121.1 |
| C1-C2-C4 | 117.0 |
| O3-C2-C4 | 121.8 |
| C2-C4-C5 | 112.2 |
| C2-C4-C16 | 111.6 |
| C5-C4-C16 | 109.8 |
| C4-C5-C6 | 110.6 |
| C5-C6-N7 | 111.0 |
| C6-N7-C8 | 110.7 |
| C6-N7-C15 | 110.5 |
| C8-N7-C15 | 110.8 |
| N7-C8-C9 | 112.3 |
| C8-C9-C10 | 119.9 |
| C8-C9-C14 | 121.1 |

## CC(=O)C1CCN(N(C)C)CC1

| bond | length (Å) |
| --- | --- |
| C1-C2 | 1.510 |
| C2=O3 | 1.212 |
| C2-C4 | 1.517 |
| C4-C5 | 1.521 |
| C5-C6 | 1.520 |
| C6-N7 | 1.460 |
| N7-N8 | 1.430 |
| N8-C9 | 1.450 |
| N8-C10 | 1.457 |
| N7-C11 | 1.452 |
| C11-C12 | 1.521 |
| C12-C4 | 1.533 |

| angle | value (degrees) |
| --- | --- |
| C1-C2-O3 | 121.1 |
| C1-C2-C4 | 117.1 |
| O3-C2-C4 | 121.8 |
| C2-C4-C5 | 112.1 |
| C2-C4-C12 | 111.4 |
| C5-C4-C12 | 110.1 |
| C4-C5-C6 | 110.4 |
| C5-C6-N7 | 109.4 |
| C6-N7-N8 | 115.2 |
| C6-N7-C11 | 111.0 |
| N8-N7-C11 | 109.9 |
| N7-N8-C9 | 109.4 |
| N7-N8-C10 | 114.6 |
| C9-N8-C10 | 111.2 |

## CC(=O)C1CCN(N)CC1

| bond | length (Å) |
| --- | --- |
| C1-C2 | 1.510 |
| C2=O3 | 1.212 |
| C2-C4 | 1.517 |
| C4-C5 | 1.520 |
| C5-C6 | 1.519 |
| C6-N7 | 1.457 |
| N7-N8 | 1.425 |
| N7-C9 | 1.454 |
| C9-C10 | 1.519 |
| C10-C4 | 1.532 |

| angle | value (degrees) |
| --- | --- |
| C1-C2-O3 | 121.2 |
| C1-C2-C4 | 117.0 |
| O3-C2-C4 | 121.8 |
| C2-C4-C5 | 112.1 |
| C2-C4-C10 | 111.5 |
| C5-C4-C10 | 109.8 |
| C4-C5-C6 | 110.7 |
| C5-C6-N7 | 110.9 |
| C6-N7-N8 | 111.8 |
| C6-N7-C9 | 110.8 |
| N8-N7-C9 | 107.7 |
| N7-C9-C10 | 110.6 |
| C9-C10-C4 | 110.6 |